## Bonds broken and formed, computed (gas phase, 298.15 K, bond dissociation enthalpies in kJ/mol, ±2 kJ/mol)

CC(=O)OCC(=O)NCC(C)(C)C + N -> CC(=O)OCC(N)=O + CC(C)(C)CN: ΔH 28.5 kJ/mol
  broken: C-N in CC(=O)OCC(=O)NCC(C)(C)C 411.5, N-H in N 448.6
  formed: C-N in CC(=O)OCC(N)=O 418.0, N-H in CC(C)(C)CN 413.6

NCCN=CCCl + N -> NCl + CC=NCCN: ΔH 113.4 kJ/mol
  broken: Cl-C in NCCN=CCCl 302.2, N-H in N 448.6
  formed: Cl-N in NCl 256.4, C-H in CC=NCCN 381.0

CC(=O)c1nc(C#N)cs1 + N -> CN + N#Cc1csc(C=O)n1: ΔH 82.6 kJ/mol
  broken: C-C in CC(=O)c1nc(C#N)cs1 377.3, N-H in N 448.6
  formed: C-N in CN 352.4, C-H in N#Cc1csc(C=O)n1 390.9